One bond to hydrogen stretched or pressed, calculated positions (nm) and forces (kJ/mol/nm, ±9). Atoms in the order of the SMILES, hydrogens last

molecule                         bond    relaxed length (nm)  length (nm)  force on H, away from its neighbour (kJ/mol/nm)  energy above the relaxed shape (kJ/mol)
CP(C)[C@@H](N)C(=O)NC[C@@H]1CO1  C1–H15  0.1092               0.1310       -3758                                            50.8
O=C(C=C(O)O)CCF                  C8–H16  0.1088               0.0957       6213                                             35.7

CP(C)[C@@H](N)C(=O)NC[C@@H]1CO1

atom x y z Fx Fy Fz
C1 -0.0180 0.1886 -0.1819 2806 -1590 558
P2 -0.0700 0.2780 -0.0303 177 -128 -67
C3 0.0898 0.3529 0.0181 -7 6 18
C4 -0.0820 0.1387 0.0941 -34 -4 9
N5 -0.2162 0.0812 0.0834 -1 20 -4
C6 0.0257 0.0343 0.0723 -17 -37 -18
O7 0.1416 0.0543 0.1061 3 -1 6
N8 -0.0162 -0.0780 0.0099 -13 23 28
C9 0.0734 -0.1861 -0.0237 2 19 4
C10 0.0366 -0.3115 0.0496 8 -3 -11
C11 0.0470 -0.4421 -0.0146 -13 1 11
O12 -0.0802 -0.3782 0.0006 11 -11 3
H13 -0.0965 0.1197 -0.2128 127 -123 14
H14 -0.0041 0.2619 -0.2613 164 -71 8
H15 0.0939 0.1226 -0.1648 -3201 1890 -555
H16 0.1174 0.4256 -0.0582 0 5 -4
H17 0.0785 0.4057 0.1126 -1 9 8
H18 0.1680 0.2777 0.0281 -32 0 -13
H19 -0.0604 0.1850 0.1908 2 5 3
H20 -0.2844 0.1547 0.0697 6 -15 8
H21 -0.2412 0.0315 0.1679 -3 1 0
H22 -0.1143 -0.0834 -0.0126 21 -2 3
H23 0.1738 -0.1539 0.0039 -6 -4 -9
H24 0.0704 -0.2053 -0.1312 2 1 8
H25 0.0418 -0.3062 0.1577 0 3 -1
H26 0.0611 -0.5305 0.0462 -4 4 -7
H27 0.0828 -0.4481 -0.1166 0 1 0

O=C(C=C(O)O)CCF

atom x y z Fx Fy Fz
O1 0.0052 0.0262 0.1441 -1 3 8
C2 -0.0242 -0.0078 0.0269 -23 6 -20
C3 -0.0373 0.0862 -0.0783 6 -4 11
C4 -0.0157 0.2185 -0.0475 6 -5 -28
O5 -0.0248 0.3131 -0.1399 -3 -11 4
O6 0.0148 0.2593 0.0720 -2 2 13
C7 -0.0475 -0.1543 -0.0004 5 90 48
C8 0.0662 -0.2390 0.0516 1121 5802 685
F9 0.1807 -0.2119 -0.0222 111 54 -60
H10 -0.0607 0.0569 -0.1791 -3 5 -1
H11 -0.0049 0.3973 -0.0973 0 13 4
H12 0.0177 0.1716 0.1279 0 -3 -1
H13 -0.1387 -0.1833 0.0523 7 6 -7
H14 -0.0622 -0.1723 -0.1067 0 -7 -12
H15 0.0873 -0.2155 0.1557 7 105 16
H16 0.0470 -0.3322 0.0418 -1231 -6054 -662